## Bond strengths, computed (gas phase, 298.15 K, some bonds left out, ±0.5 kcal/mol)

### CP(C)C(O)(C#N)C[SiH3]

bond  radicals formed                                  bond dissociation enthalpy (kcal/mol)
C-C   CP(C)[C](O)C[SiH3] + [C]#N                       107.5
C-H   CP(C)C(O)(C#N)[CH][SiH3] + hydrogen atom ([H])   97.3
C-H   [CH2]P(C)C(O)(C#N)C[SiH3] + hydrogen atom ([H])  97.3
O-H   CP(C)C([O])(C#N)C[SiH3] + hydrogen atom ([H])    96.6
Si-H  CP(C)C(O)(C#N)C[SiH2] + hydrogen atom ([H])      92.4
C-Si  [CH2]C(O)(C#N)P(C)C + [SiH3]                     85.2
C-O   CP(C)[C](C#N)C[SiH3] + hydroxyl radical ([OH])   78.1
C-P   methyl radical ([CH3]) + C[P]C(O)(C#N)C[SiH3]    75.4
C-C   CP(C)[C](O)C#N + [CH2][SiH3]                     71.8
C-P   C[P]C + N#C[C](O)C[SiH3]                         57.5

### C#CC(CO)NC(=O)c1ccccc1

bond  radicals formed                                      bond dissociation enthalpy (kcal/mol)
C-H   [C]#CC(CO)NC(=O)c1ccccc1 + hydrogen atom ([H])       133.2
C-C   [C]#C + O=C(N[CH]CO)c1ccccc1                         116.3
C-H   C#CC(CO)NC(=O)c1c[c]ccc1 + hydrogen atom ([H])       113.1
C-H   C#CC(CO)NC(=O)c1cc[c]cc1 + hydrogen atom ([H])       113.0
C-H   C#CC(CO)NC(=O)c1[c]cccc1 + hydrogen atom ([H])       110.9
N-H   C#CC(CO)[N]C(=O)c1ccccc1 + hydrogen atom ([H])       107.3
O-H   C#CC(C[O])NC(=O)c1ccccc1 + hydrogen atom ([H])       106.7
C-C   C#CC(CO)N[C]=O + phenyl radical ([c]1ccccc1)         102.0
C-O   C#CC([CH2])NC(=O)c1ccccc1 + hydroxyl radical ([OH])  97.6
C-N   C#CC([NH])CO + O=[C]c1ccccc1                         96.1
C-H   C#CC([CH]O)NC(=O)c1ccccc1 + hydrogen atom ([H])      93.1
C-N   C#C[CH]CO + [NH]C(=O)c1ccccc1                        84.3
C-H   C#C[C](CO)NC(=O)c1ccccc1 + hydrogen atom ([H])       82.8
C-C   C#C[CH]NC(=O)c1ccccc1 + [CH2]O                       71.2

### FC(F)(F)COCOCCCl

bond  radicals formed                            bond dissociation enthalpy (kcal/mol)
C-F   fluorine atom ([F]) + F[C](F)COCOCCCl      127.1
C-H   FC(F)(F)COCOC[CH]Cl + hydrogen atom ([H])  98.7
C-H   FC(F)(F)CO[CH]OCCCl + hydrogen atom ([H])  98.6
C-H   FC(F)(F)[CH]OCOCCCl + hydrogen atom ([H])  97.6
C-C   F[C](F)F + [CH2]OCOCCCl                    96.0
C-H   FC(F)(F)COCO[CH]CCl + hydrogen atom ([H])  93.6
C-O   [O]CC(F)(F)F + [CH2]OCCCl                  90.4
C-O   [CH2]OCC(F)(F)F + [O]CCCl                  90.4
C-C   [CH2]OCOCC(F)(F)F + [CH2]Cl                86.5
C-O   [CH2]C(F)(F)F + [O]COCCCl                  85.3
C-Cl  [CH2]COCOCC(F)(F)F + chlorine atom ([Cl])  84.8
C-O   [O]COCC(F)(F)F + [CH2]CCl                  84.6

### CC(=O)OC1CCN(C(F)(F)F)CC1

bond  radicals formed                                      bond dissociation enthalpy (kcal/mol)
C-F   CC(=O)OC1CCN([C](F)F)CC1 + fluorine atom ([F])       125.2
C-H   CC(=O)OC1[CH]CN(C(F)(F)F)CC1 + hydrogen atom ([H])   102.0
C-O   acetyl radical (C[C]=O) + [O]C1CCN(C(F)(F)F)CC1      101.1
C-H   CC(=O)O[C]1CCN(C(F)(F)F)CC1 + hydrogen atom ([H])    99.7
C-H   [CH2]C(=O)OC1CCN(C(F)(F)F)CC1 + hydrogen atom ([H])  98.5
C-N   CC(=O)OC1CC[N]CC1 + F[C](F)F                         97.4
C-H   CC(=O)OC1C[CH]N(C(F)(F)F)CC1 + hydrogen atom ([H])   95.3
C-C   methyl radical ([CH3]) + O=[C]OC1CCN(C(F)(F)F)CC1    94.2
C-O   CC([O])=O + FC(F)(F)N1CC[CH]CC1                      90.5

### NC(=O)c1cc(C(=O)O)cc(S)n1

bond  radicals formed                                     bond dissociation enthalpy (kcal/mol)
C-H   NC(=O)c1[c]c(C(=O)O)cc(S)n1 + hydrogen atom ([H])   117.7
N-H   [NH]C(=O)c1cc(C(=O)O)cc(S)n1 + hydrogen atom ([H])  116.5
C-H   NC(=O)c1cc(C(=O)O)[c]c(S)n1 + hydrogen atom ([H])   115.8
O-H   NC(=O)c1cc(C([O])=O)cc(S)n1 + hydrogen atom ([H])   110.9
C-O   NC(=O)c1cc([C]=O)cc(S)n1 + hydroxyl radical ([OH])  110.7
C-N   amino radical ([NH2]) + O=[C]c1cc(C(=O)O)cc(S)n1    104.8
C-C   NC(=O)c1c[c]cc(S)n1 + O=[C]O                        104.3
C-C   N[C]=O + O=C(O)c1c[c]nc(S)c1                        99.8
S-H   NC(=O)c1cc(C(=O)O)cc([S])n1 + hydrogen atom ([H])   86.0
C-S   NC(=O)c1cc(C(=O)O)c[c]n1 + sulfanyl radical ([SH])  85.5

### C#CCC(=NO)c1cccs1

bond  radicals formed                               bond dissociation enthalpy (kcal/mol)
C-H   [C]#CCC(=NO)c1cccs1 + hydrogen atom ([H])     133.5
C-C   C#CC[C]=NO + [c]1cccs1                        118.0
C-H   C#CCC(=NO)c1cc[c]s1 + hydrogen atom ([H])     117.3
C-H   C#CCC(=NO)c1c[c]cs1 + hydrogen atom ([H])     115.8
C-H   C#CCC(=NO)c1[c]ccs1 + hydrogen atom ([H])     115.3
C-C   [C]#C + [CH2]C(=NO)c1cccs1                    112.2
O-H   C#CCC(=N[O])c1cccs1 + hydrogen atom ([H])     84.2
C-C   C#C[CH2] + ON=[C]c1cccs1                      83.1
C-H   C#C[CH]C(=NO)c1cccs1 + hydrogen atom ([H])    82.1
N-O   C#CCC(=[N])c1cccs1 + hydroxyl radical ([OH])  63.6

### CC1CC(=O)N(F)C1

bond  radicals formed                            bond dissociation enthalpy (kcal/mol)
C-H   [CH2]C1CC(=O)N(F)C1 + hydrogen atom ([H])  102.1
C-H   C[C]1CC(=O)N(F)C1 + hydrogen atom ([H])    97.3
C-H   CC1[CH]N(F)C(=O)C1 + hydrogen atom ([H])   96.0
C-H   CC1[CH]C(=O)N(F)C1 + hydrogen atom ([H])   94.9
C-C   methyl radical ([CH3]) + O=C1C[CH]CN1F     89.5
F-N   CC1C[N]C(=O)C1 + fluorine atom ([F])       70.5

### O=C(O)C(Nc1cccs1)B(O)O

bond  radicals formed                                  bond dissociation enthalpy (kcal/mol)
B-O   O=C(O)C([B]O)Nc1cccs1 + hydroxyl radical ([OH])  151.2
C-H   O=C(O)C(Nc1cc[c]s1)B(O)O + hydrogen atom ([H])   118.1
C-H   O=C(O)C(Nc1[c]ccs1)B(O)O + hydrogen atom ([H])   115.8
C-H   O=C(O)C(Nc1c[c]cs1)B(O)O + hydrogen atom ([H])   112.1
O-H   [O]C(=O)C(Nc1cccs1)B(O)O + hydrogen atom ([H])   111.4
C-O   O=[C]C(Nc1cccs1)B(O)O + hydroxyl radical ([OH])  109.6
C-N   [NH]C(B(O)O)C(=O)O + [c]1cccs1                   96.6
C-B   O=C(O)[CH]Nc1cccs1 + O[B]O                       82.1
N-H   O=C(O)C([N]c1cccs1)B(O)O + hydrogen atom ([H])   74.4
C-H   O=C(O)[C](Nc1cccs1)B(O)O + hydrogen atom ([H])   73.7
C-C   O=[C]O + OB(O)[CH]Nc1cccs1                       72.6
C-N   O=C(O)[CH]B(O)O + [NH]c1cccs1                    55.2